**Enthalpies of isomers of C6H8O3 (computed, gas phase, 298.15 K, ±0.018 eV)**

isomer	ΔH relative to the lowest isomer listed (eV)
O=C(/C=C/C1CC1)OO	1.610
COC(=O)CC#CCO	0.067
COCC#CCC(=O)O	0.043
CC(=O)OCC#CCO	0.000